# Electron affinities of radicals, calculated (gas phase, 298.15 K, ±0.5 kcal/mol)

radical                          anion                             electron affinity (kcal/mol)
[CH2]S(=O)(=O)c1coc(C#N)n1       [CH2-]S(=O)(=O)c1coc(C#N)n1       67.6
[CH2]S(=O)(=O)c1coc(C(=O)O)n1    [CH2-]S(=O)(=O)c1coc(C(=O)O)n1    68.5
CS(=O)(=O)c1coc(C([O])=O)n1      CS(=O)(=O)c1coc(C(=O)[O-])n1      101.8
[CH2]S(=O)(=O)c1coc(C(F)(F)F)n1  [CH2-]S(=O)(=O)c1coc(C(F)(F)F)n1  64.8
[CH2]S(=O)(=O)c1coc(C2CC2)n1     [CH2-]S(=O)(=O)c1coc(C2CC2)n1     55.5
[CH2]S(=O)(=O)c1coc(CO)n1        [CH2-]S(=O)(=O)c1coc(CO)n1        60.7
CS(=O)(=O)c1coc(C[O])n1          CS(=O)(=O)c1coc(C[O-])n1          63.4
[CH2]S(=O)(=O)c1coc(N)n1         [CH2-]S(=O)(=O)c1coc(N)n1         54.3
CS(=O)(=O)c1coc([NH])n1          CS(=O)(=O)c1coc([NH-])n1          63.9